Vibrations of C[C@@H](c1nnns1)c1cncnc1S[C@@H]1COCC[C@@H]1C(=O)O, C13H15N5O3S2 (computed, gas phase, harmonic)

Vibrational wavenumbers, cm⁻¹: 28, 44, 58, 61, 70, 78, 86, 109, 125, 132, 166, 176, 188, 216, 229, 233, 278, 298, 308, 322, 360, 390, 411, 431, 468, 492, 497, 529, 531, 571, 580, 612, 634, 650, 662, 682, 696, 734, 744, 748, 756, 788, 839, 852, 873, 938, 940, 949, 953, 975, 996, 1008, 1042, 1054, 1056, 1081, 1085, 1099, 1143, 1146, 1163, 1180, 1204, 1205, 1212, 1218, 1245, 1250, 1267, 1268, 1276, 1293, 1309, 1330, 1336, 1341, 1356, 1382, 1387, 1407, 1419, 1420, 1425, 1456, 1457, 1491, 1496, 1497, 1508, 1510, 1571, 1611, 1797, 2972, 2978, 3020, 3028, 3056, 3057, 3108, 3119, 3121, 3130, 3138, 3149, 3154, 3194, 3710
Zero-point energy: 756 kJ/mol
Entropy at 298.15 K (vibrations below 60 cm^-1 counted as 60): 625.7 J/(mol K)
Rotational constants (GHz): 0.301, 0.232, 0.170